## Conformers, computed (isolated molecules, atoms numbered as in the SMILES, hydrogens last, from a machine-learned potential, ±0.004 eV)

### C#CC1([Si](C)(C)C)CCCC1

conformer	shape	ΔE (eV)
1	C2-C3-Si4-C5 60°	0.000
2	C2-C3-Si4-C5 60°	0.079

### C#C[C@]1([Si](C)(C)C)CCOC1

conformer	shape	ΔE (eV)
1	C2-C3-Si4-C5 -58°	0.000
2	C2-C3-Si4-C5 -174°	0.011

### C#C[C@]1([Si](C)(C)C)S[C@@H]1S(C)(=O)=O

conformer	shape	ΔE (eV)
1	C2-C3-Si4-C5 -68°; S8-C9-S10-C11 -26°	0.000
2	C2-C3-Si4-C5 52°; S8-C9-S10-C11 -148°	0.047
3	C2-C3-Si4-C5 52°; S8-C9-S10-C11 75°	0.074

### C#C[C@]1([Si](C)(C)CNC)CCC[C@@H]1NC

conformer	shape	ΔE (eV)
1	C2-C3-Si4-C5 38°; C3-Si4-C7-N8 60°; Si4-C7-N8-C9 178°; C12-C13-N14-C15 61°	0.000
2	C2-C3-Si4-C5 158°; C3-Si4-C7-N8 44°; Si4-C7-N8-C9 173°; C12-C13-N14-C15 66°; hydrogen bond N14-H···N8 2.21 Å	0.022
3	C2-C3-Si4-C5 44°; C3-Si4-C7-N8 166°; Si4-C7-N8-C9 179°; C12-C13-N14-C15 60°	0.043
4	C2-C3-Si4-C5 55°; C3-Si4-C7-N8 -48°; Si4-C7-N8-C9 -66°; C12-C13-N14-C15 60°	0.052
5	C2-C3-Si4-C5 40°; C3-Si4-C7-N8 62°; Si4-C7-N8-C9 179°; C12-C13-N14-C15 60°	0.068